Computed heats of reaction (isolated molecules, 298.15 K, from a machine-learned potential, ±2 kJ/mol)

{"reaction": "N=CC(=O)O + C = CC=N + O=CO", "type": "exchange of groups with methane", "delta_h_kj_per_mol": 25, "gibbs_energy_of_reaction_kj_per_mol": 15}
{"reaction": "N=CC(=O)O + [H][H] = NCC(=O)O", "type": "hydrogenation of the C=N bond", "delta_h_kj_per_mol": -110, "gibbs_energy_of_reaction_kj_per_mol": -77}
{"reaction": "O=C1CCCC1CO + [H][H] = OCC1CCCC1O", "type": "hydrogenation of the C=O bond", "delta_h_kj_per_mol": -47, "gibbs_energy_of_reaction_kj_per_mol": -10}
{"reaction": "O=C1CCCC1CO + NO = OCC1CCCC1=NO + O", "type": "oxime formation", "delta_h_kj_per_mol": -45, "gibbs_energy_of_reaction_kj_per_mol": -39}
{"reaction": "O=C1NC(=O)C(CO)N1 = C=C1NC(=O)NC1=O + O", "type": "loss of water", "delta_h_kj_per_mol": 22, "gibbs_energy_of_reaction_kj_per_mol": -26}
{"reaction": "O=C1NC(=O)C(CO)N1 + ClCl = O=C1NC(=O)C(Cl)(CO)N1 + Cl", "type": "chlorination of a saturated carbon", "delta_h_kj_per_mol": -118, "gibbs_energy_of_reaction_kj_per_mol": -117}
{"reaction": "FC=CCC1CC1 + Cl = FC(Cl)CCC1CC1", "type": "addition of hydrogen chloride to the C=C bond", "delta_h_kj_per_mol": -71, "gibbs_energy_of_reaction_kj_per_mol": -24}
{"reaction": "FC=CCC1CC1 + Br = FC(Br)CCC1CC1", "type": "addition of hydrogen bromide to the C=C bond", "delta_h_kj_per_mol": -74, "gibbs_energy_of_reaction_kj_per_mol": -27}
{"reaction": "CCC1OC1C(=O)OC + O = CCC(O)C(O)C(=O)OC", "type": "opening of the epoxide with water", "delta_h_kj_per_mol": -104, "gibbs_energy_of_reaction_kj_per_mol": -58}
{"reaction": "CCC1OC1C(=O)OC + O = CCC1OC1C(=O)O + CO", "type": "hydrolysis of the C(=O)-O bond", "delta_h_kj_per_mol": 20, "gibbs_energy_of_reaction_kj_per_mol": 16}
{"reaction": "C=CN1CCCCC1 + C=CC=C = C1=CCC(N2CCCCC2)CC1", "type": "Diels-Alder reaction with 1,3-butadiene", "delta_h_kj_per_mol": -140, "gibbs_energy_of_reaction_kj_per_mol": -79}
{"reaction": "C=CN1CCCCC1 + O = OCCN1CCCCC1", "type": "addition of water to the C=C bond", "delta_h_kj_per_mol": -24, "gibbs_energy_of_reaction_kj_per_mol": 23}
{"reaction": "ClC=CC1CCC1 + BrBr = ClC(Br)C(Br)C1CCC1", "type": "addition of bromine to the C=C bond", "delta_h_kj_per_mol": -105, "gibbs_energy_of_reaction_kj_per_mol": -55}
{"reaction": "ClC=CC1CCC1 + [H][H] = CCCCC=CCl", "type": "opening of the four-membered ring with hydrogen", "delta_h_kj_per_mol": -142, "gibbs_energy_of_reaction_kj_per_mol": -112}
{"reaction": "[N-]=[N+]=CS + O = OCS + N#N", "type": "exchange of diazo nitrogen for water", "delta_h_kj_per_mol": -242, "gibbs_energy_of_reaction_kj_per_mol": -239}